Geometry, computed (isolated molecules, Å, at the energy minimum)

25
C9H14O2
H -1.739 -1.077 0.776
H 0.826 0.999 -2.504
C -1.861 -0.309 0.012
H 1.983 -2.065 1.318
H -1.412 -0.044 -2.082
H -1.217 -1.720 -1.559
O -2.153 0.857 2.631
H -1.418 1.787 -0.225
H 1.129 -0.698 -2.909
C 1.192 0.047 -2.117
C -1.095 -0.683 -1.254
H 0.919 1.538 -0.018
C 1.787 -1.189 0.705
C 0.369 -0.393 -0.921
C 0.348 0.647 0.242
H 2.740 -0.809 0.319
C 1.008 -0.095 1.414
O 0.936 -1.583 -0.357
C -1.151 0.965 0.451
H 1.635 0.552 2.026
H 2.240 0.169 -1.841
C -1.445 1.438 1.844
H 0.253 -0.549 2.057
H -2.928 -0.167 -0.144
H -0.947 2.382 2.138

Structure: C[C@]12CC[C@@H](C=O)[C@H]1CCO2

54
C18H33NOS
H -2.888 0.336 1.468
H 0.985 3.382 4.851
H -1.688 0.318 -2.829
H 1.391 -3.453 -1.723
C -0.151 0.198 4.324
H 2.067 -2.387 -5.279
C -0.148 0.509 1.221
H -0.012 -3.413 -4.432
C 1.296 1.758 2.851
H -0.225 -1.886 -0.909
N 2.173 1.727 4.064
S -1.398 2.316 3.115
H 1.357 -4.404 -3.981
C -2.710 0.996 -0.561
H 1.239 3.947 2.849
H -0.831 0.259 5.174
H -1.525 -1.970 -3.660
C -1.531 -1.826 -2.578
H -3.771 1.008 -0.840
H 2.490 3.198 1.844
C -2.195 -0.495 -2.294
H -3.274 2.026 1.203
H 2.757 -2.399 -3.665
H -2.148 -2.623 -2.157
C 0.103 1.621 3.820
H 1.745 -0.908 -1.846
O -2.147 -0.251 -0.904
C 1.818 -2.306 -4.220
C 0.883 -3.437 -3.805
H 0.398 0.143 -2.224
H 1.598 -0.280 2.250
H 0.310 -0.804 -4.538
H -0.873 2.500 0.786
H 0.825 3.239 1.294
H 2.965 2.356 3.991
H -0.621 -0.434 3.578
C 1.201 -0.944 -3.918
H 0.962 1.916 5.872
C 1.032 2.293 4.853
C -2.573 1.232 0.931
C 0.494 -3.315 -2.333
C 0.829 -0.836 -2.442
H 0.782 -0.259 4.652
H -0.078 0.344 0.147
H 1.895 -0.146 -4.187
C 1.290 0.666 1.805
H -2.213 1.798 -1.125
H 1.998 0.894 1.006
C -1.176 1.649 1.396
C 1.451 3.121 2.174
H -0.201 -4.111 -2.057
C -0.120 -1.952 -1.994
H -3.237 -0.508 -2.636
H -0.600 -0.400 1.615

Structure: C[C@]12CC[C@@H](CCOCCC3CCCCC3)S[C@]1(C)CN2

41
C13H23N3OS
H -0.882 -2.456 3.424
C 2.855 -0.857 -1.669
H -3.226 -1.197 1.206
H 0.846 2.479 -3.412
H 0.848 -0.835 -2.445
H 1.013 1.388 1.847
H -3.299 0.324 2.098
N -1.136 -2.105 2.510
H 0.914 3.087 -1.283
H -3.369 0.339 0.335
H -0.635 -3.927 1.624
H 0.271 -0.521 2.470
H 2.058 1.328 -0.302
H 1.218 -0.678 0.565
C -1.048 1.476 1.207
H 0.638 -2.699 1.484
C 0.972 1.224 -0.300
S -1.112 -2.479 -0.140
C 0.432 1.790 1.016
O 3.251 0.410 -2.150
C -0.791 -0.659 -0.133
C -0.448 -2.863 1.492
H -1.638 1.983 0.440
H -1.396 1.873 2.165
H 0.576 2.872 1.037
N 0.823 1.674 -2.799
N -2.063 0.146 -2.284
H -0.624 2.260 -1.362
C 0.453 2.112 -1.445
H 2.475 0.835 -2.559
C -1.398 -0.019 1.165
H 1.200 -2.124 -1.332
C -1.530 -0.204 -1.318
C -2.918 -0.156 1.195
C -0.812 -0.688 2.422
C 0.716 -0.303 -0.333
H 3.222 -1.636 -2.345
H -1.256 -0.185 3.282
H 0.098 1.069 -3.166
H 3.349 -1.016 -0.704
C 1.353 -1.059 -1.505

Structure: C[C@]12CC[C@H](CN)[C@H](CCO)[C@@]1(C#N)SCNC2